Reaction thermochemistry, computed (isolated molecules, 298.15 K, machine-learned potential, ±2 kJ/mol)

reaction	reaction enthalpy (kJ/mol)	Gibbs energy of reaction (kJ/mol)
C=CCBCC + chlorine, ClCl → C=CCBC(C)Cl + hydrogen chloride, Cl	-134.5	-131.2
FC(F)C1=CC(S)C1 + hydrogen chloride, Cl → FC(F)C1(Cl)CC(S)C1	-83.8	-35.5
O=CS + hydrogen peroxide, OO → O=C(O)S + water, O	-349.5	-344.3
O=CC1CCCOCC1 + methane, C → formaldehyde, C=O + CC1CCCOCC1	47.9	43.4
ON=Cc1cnns1 + hydrogen, [H][H] → ONCc1cnns1	-50.5	-16.8
COC1OCOO1 + chlorine, ClCl → COC1(Cl)OCOO1 + hydrogen chloride, Cl	-121.0	-117.8
COc1csc(SC)n1 + chlorine, ClCl → COc1csc(SCCl)n1 + hydrogen chloride, Cl	-107.5	-105.1
O=C(CCl)OCO + chlorine, ClCl → O=C(OCO)C(Cl)Cl + hydrogen chloride, Cl	-96.6	-94.0